Bonds broken and formed, calculated (isolated molecules, 298.15 K, bond dissociation enthalpies in kcal/mol, machine-learned potential, ±0.5 kcal/mol):

CC(=O)CC(Cl)CF + ClCl -> CC(=O)CCl + FCC(Cl)Cl; broken C-C in CC(=O)CC(Cl)CF 83.2, Cl-Cl in ClCl 57.8; formed C-Cl in CC(=O)CCl 76.2, C-Cl in FCC(Cl)Cl 78.7; ΔH 141.0 - 154.9 = -13.9 kcal/mol